Distorted molecules, computed forces (eV/Å, ±0.009) and positions (Å). Atoms in the order of the SMILES, hydrogens last

OB(O)C[C@@H](O)[C@H](O)c1ccco1

Energy above the relaxed shape: 11.43 eV

24
forces, positions
O -1.43 -6.27 -4.01 0.73 -3.15 -1.39
B 0.88 5.43 -2.00 0.00 -2.22 -1.82
O -0.55 -2.02 1.00 -0.54 -2.07 -3.09
C -5.20 1.59 -21.02 0.38 -0.85 -1.09
C 2.19 -2.17 25.76 0.58 -0.95 0.07
O -0.19 -0.49 -1.17 1.80 -1.72 0.45
C 12.13 -3.18 0.62 0.73 0.32 0.89
O -3.28 -7.65 -2.26 1.00 0.17 2.29
C -15.57 10.48 -1.15 -0.02 1.35 0.82
C 6.02 -3.23 2.41 -1.51 1.54 1.27
C -12.97 -5.96 10.33 -1.97 2.81 0.89
C 7.02 3.34 -6.98 -1.21 3.08 0.01
O 4.49 -1.24 -1.68 -0.10 2.40 -0.08
H 2.63 0.50 4.36 1.21 -3.21 -0.66
H 0.09 0.80 -0.20 -0.68 -2.97 -3.44
H 0.23 -0.50 0.50 1.09 -0.29 -1.73
H -0.67 0.96 0.48 -0.53 -0.34 -1.34
H 1.89 0.49 -2.78 -0.37 -1.42 0.92
H -0.73 0.58 -0.07 2.00 -1.76 1.39
H -2.51 -0.68 -0.06 1.87 0.70 0.52
H 2.50 4.80 2.15 1.38 0.78 2.79
H -1.24 -0.01 0.68 -1.72 0.85 2.05
H 4.30 0.88 -1.61 -3.25 2.88 1.24
H -0.03 3.55 -3.28 -1.28 3.77 -0.68

Bond to hydrogen, length, relaxed length, force on H away from its neighbour:
O1–H14 0.88 0.96 5.04
O3–H15 0.98 0.96 -0.68
C4–H16 1.11 1.10 -0.39
C4–H17 1.07 1.09 0.91
C5–H18 1.36 1.09 -3.23
O6–H19 0.96 0.96 -0.24
C7–H20 1.26 1.10 -2.46
O8–H21 0.88 0.96 5.66
C10–H22 1.06 1.07 0.75
C11–H23 1.33 1.08 -4.52
C12–H24 0.98 1.08 4.82

COC[C@@H]1C[C@H]1B(O)O

Energy above the relaxed shape: 6.78 eV

20
forces, positions
C -1.41 -6.67 -0.31 2.58 -0.44 1.94
O -4.23 0.96 0.28 1.73 0.03 1.05
C -0.59 -5.41 -13.24 0.43 -0.19 1.63
C -0.62 -17.39 1.62 -0.59 0.55 0.18
C 1.98 -1.89 0.75 -1.88 -0.24 0.08
C 2.17 -1.68 1.38 -0.84 -0.32 -1.02
B -1.09 4.34 -3.91 -1.02 0.52 -2.22
O -1.06 0.30 3.13 -0.43 0.32 -3.54
O 2.30 -3.88 -0.61 -1.83 1.84 -2.04
H 5.34 0.79 -1.02 3.44 -0.33 1.48
H 0.04 1.96 3.92 2.39 -0.21 2.89
H 0.35 2.41 -0.56 2.45 -1.68 2.07
H -1.35 3.27 6.76 0.21 0.17 2.47
H 0.97 3.52 0.59 0.14 -1.46 1.54
H 0.93 14.72 2.82 -0.51 1.36 0.44
H -2.88 1.01 -0.25 -2.59 0.39 -0.27
H 0.32 2.40 -0.86 -2.09 -1.25 0.64
H -0.82 1.01 -0.14 -0.19 -1.23 -1.03
H -0.20 0.10 -0.20 0.20 -0.40 -3.47
H -0.15 0.11 -0.16 -1.61 2.36 -2.81

Bond to hydrogen, length, relaxed length, force on H away from its neighbour:
C1–H10 0.98 1.08 5.25
C1–H11 1.00 1.10 4.19
C1–H12 1.25 1.09 -2.48
C3–H13 0.94 1.09 7.61
C3–H14 1.31 1.09 -3.68
C4–H15 0.85 1.08 14.90
C5–H16 1.01 1.07 2.74
C5–H17 1.17 1.08 -2.53
C6–H18 1.12 1.09 -1.30
O8–H19 0.96 0.95 -0.22
O9–H20 0.95 0.96 0.15

COCOCOCCF

Energy above the relaxed shape: 3.98 eV

20
forces, positions
C -9.57 2.09 2.78 2.10 1.63 -0.04
O -3.66 -0.85 1.63 1.83 1.51 1.36
C 3.77 1.40 3.20 0.51 0.81 1.55
O 1.70 -3.10 -2.38 0.80 -0.48 1.35
C -5.00 5.51 6.19 -0.22 -1.37 1.18
O 0.37 0.34 -3.74 -1.26 -0.99 0.38
C 2.15 -2.16 2.06 -0.85 -1.17 -1.03
C -5.76 -4.47 -0.87 -1.52 -0.30 -1.92
F 2.96 7.47 0.37 -1.25 0.90 -1.73
H 2.14 -6.77 -3.27 2.39 0.77 -0.29
H 1.31 -1.31 -0.01 1.18 2.12 -0.51
H 6.76 6.15 -0.51 2.74 2.29 0.02
H -2.05 1.24 -2.88 -0.25 1.22 1.03
H 0.90 0.57 0.28 0.11 0.88 2.58
H 2.13 -4.33 -0.78 0.01 -2.32 1.12
H 1.80 -0.97 -1.58 -0.90 -1.24 2.22
H -0.56 -0.41 -0.10 -1.01 -2.21 -1.30
H -0.05 0.44 0.41 0.23 -1.08 -1.15
H 0.64 0.06 -0.47 -1.53 -0.64 -2.94
H 0.03 -0.93 -0.34 -2.60 -0.31 -1.62

Bond to hydrogen, length, relaxed length, force on H away from its neighbour:
C1–H10 0.94 1.10 7.71
C1–H11 1.14 1.10 -1.61
C1–H12 0.92 1.08 9.07
C3–H13 1.01 1.10 3.54
C3–H14 1.11 1.09 -0.03
C5–H15 0.98 1.09 4.75
C5–H16 1.25 1.09 -2.40
C7–H17 1.09 1.09 0.50
C7–H18 1.09 1.10 -0.06
C8–H19 1.08 1.09 0.42
C8–H20 1.12 1.09 -0.11

C=CCC[C@@H](CC=O)C(=O)OC

Energy above the relaxed shape: 9.75 eV

26
forces, positions
C -9.57 4.28 5.44 3.49 0.99 1.54
C -6.60 -4.74 -3.94 3.08 0.03 0.87
C 3.80 10.87 -1.77 1.42 -0.42 0.63
C -7.50 -4.40 8.72 1.04 -0.10 -0.84
C 6.74 0.31 -0.03 -0.69 -0.54 -0.92
C -0.11 1.71 1.69 -0.89 -2.03 -0.61
C 1.13 -0.72 -1.11 -2.28 -2.39 -0.93
O -1.80 -0.09 -0.13 -2.92 -1.63 -1.60
C 9.34 -0.59 -18.43 -1.23 0.54 -0.03
O -12.59 -6.30 20.81 -1.81 0.18 0.75
O -1.34 5.80 0.80 -1.41 1.59 -0.72
C 5.28 5.97 -5.70 -2.25 2.45 0.22
H 2.26 -2.71 -1.84 2.70 1.79 2.21
H 9.86 3.35 -0.08 4.35 1.27 1.51
H 1.57 -0.99 -0.74 3.63 -0.45 0.14
H -0.60 -8.49 2.62 1.46 -1.30 0.94
H -0.58 -0.80 -0.15 1.02 0.32 1.34
H 0.74 8.21 -1.88 1.06 0.82 -0.92
H 4.95 -5.81 -6.15 1.48 -0.75 -1.30
H -0.90 0.28 -1.74 -0.80 -0.32 -1.93
H 0.46 -0.04 0.03 -0.82 -2.20 0.47
H 0.18 -0.12 -0.20 -0.19 -2.68 -1.11
H -0.64 0.41 0.05 -2.55 -3.44 -0.68
H 0.79 -0.06 1.23 -1.75 2.67 1.11
H 0.00 -3.32 2.18 -2.24 3.58 -0.47
H -4.87 -2.01 0.32 -3.20 2.27 0.33

Bond to hydrogen, length, relaxed length, force on H away from its neighbour:
C1–H13 1.31 1.08 -3.96
C1–H14 0.90 1.08 10.41
C2–H15 1.03 1.08 1.82
C3–H16 0.93 1.09 8.84
C3–H17 1.10 1.08 -0.42
C4–H18 0.92 1.09 8.36
C4–H19 0.91 1.09 9.65
C5–H20 1.04 1.09 1.85
C6–H21 1.10 1.09 0.07
C6–H22 1.08 1.10 0.28
C7–H23 1.11 1.10 -0.22
C12–H24 1.04 1.09 1.41
C12–H25 1.32 1.08 -3.97
C12–H26 0.97 1.09 5.16

CC(C)C/C=C\CC=[N+]=[N-]

Energy above the relaxed shape: 1.92 eV

24
forces, positions
C -0.96 1.44 1.80 2.99 0.71 -0.17
C -1.63 -0.75 -0.19 1.50 1.04 -0.19
C -3.06 2.13 -3.10 0.93 0.93 1.25
C 5.37 -2.84 1.51 0.67 0.06 -1.13
C -8.31 2.45 -1.83 -0.66 0.35 -1.31
C 7.58 0.14 0.62 -1.87 -0.38 -1.03
C -2.90 0.37 -1.68 -1.74 -1.73 -0.28
C 1.24 -1.70 -2.55 -2.55 -1.63 0.99
N 0.30 4.30 2.48 -2.63 -0.56 1.62
N -0.25 -0.85 -0.58 -2.64 0.44 2.19
H 0.94 0.31 -1.88 3.38 0.71 -1.13
H 0.16 -0.66 0.60 3.13 -0.28 0.20
H -0.30 -0.99 -0.76 3.50 1.47 0.49
H 0.35 0.03 0.61 1.30 2.02 -0.66
H 1.22 0.69 1.60 1.33 1.71 1.81
H 1.67 -0.69 -0.26 -0.20 1.23 1.26
H 0.56 -1.53 1.03 0.97 -0.05 1.59
H -0.13 -0.18 0.60 1.17 0.07 -2.13
H -0.12 1.55 -0.99 0.82 -0.99 -0.66
H 0.32 -2.60 1.61 -0.85 1.41 -1.90
H -2.04 0.57 -0.40 -2.77 0.08 -1.22
H 0.75 0.51 0.93 -2.30 -2.46 -0.95
H 0.31 0.40 -0.11 -0.75 -2.15 -0.12
H -1.09 -2.10 0.95 -2.99 -2.42 1.45

Bond to hydrogen, length, relaxed length, force on H away from its neighbour:
C1–H11 1.04 1.09 2.10
C1–H12 1.07 1.09 0.84
C1–H13 1.13 1.09 -1.25
C2–H14 1.11 1.10 -0.30
C3–H15 1.04 1.09 1.85
C3–H16 1.17 1.08 -1.79
C3–H17 1.04 1.09 1.80
C4–H18 1.12 1.09 -0.60
C4–H19 1.16 1.09 -1.82
C5–H20 1.23 1.10 -3.07
C6–H21 1.03 1.09 2.11
C7–H22 1.14 1.09 -1.24
C7–H23 1.09 1.09 0.11
C8–H24 1.01 1.07 2.54

C=C(/C=C/[SiH3])C1CC1

Energy above the relaxed shape: 0.32 eV

20
forces, positions
C -2.25 -0.46 1.11 0.72 -2.08 0.86
C 0.84 2.22 -2.27 0.17 -1.02 0.31
C -1.14 -1.44 1.76 1.06 -0.17 -0.61
C -2.33 1.54 0.09 0.70 0.95 -1.22
Si 0.42 -0.16 -1.30 1.85 1.94 -2.22
C -0.14 -0.71 1.03 -1.23 -0.57 0.41
C -0.13 0.47 -0.63 -2.05 -0.94 1.63
C 0.39 -0.91 0.48 -1.61 0.49 1.40
H 2.14 -0.51 -0.32 1.71 -2.30 0.77
H 0.16 -0.12 0.08 0.09 -2.72 1.47
H 0.81 -0.43 -0.10 2.07 -0.50 -0.70
H 1.47 -0.62 -0.25 -0.36 1.33 -1.06
H 0.05 0.02 0.42 1.36 2.05 -3.64
H 0.01 0.27 0.25 2.03 3.31 -1.74
H -0.05 0.11 0.14 3.15 1.24 -2.29
H -0.14 -0.04 -0.65 -1.79 -0.54 -0.50
H -0.01 0.18 -0.03 -3.08 -1.22 1.47
H 0.33 -0.20 0.29 -1.57 -1.48 2.42
H -0.39 0.55 -0.17 -2.35 1.20 1.13
H -0.04 0.26 0.06 -0.80 0.82 2.04

Bond to hydrogen, length, relaxed length, force on H away from its neighbour:
C1–H9 1.02 1.08 2.22
C1–H10 1.09 1.09 0.02
C3–H11 1.07 1.09 0.91
C4–H12 1.14 1.08 -1.61
Si5–H13 1.51 1.48 -0.41
Si5–H14 1.46 1.48 0.34
Si5–H15 1.48 1.48 -0.10
C6–H16 1.07 1.09 0.63
C7–H17 1.08 1.08 -0.03
C7–H18 1.07 1.08 0.46
C8–H19 1.06 1.08 0.68
C8–H20 1.08 1.08 0.08